**Reaction energies (computed, isolated molecules, 298.15 K, from a machine-learned potential, ±0.7 kcal/mol)**

reaction: type | ΔH (kcal/mol)
O=C(O)C=Cc1ccc(C(F)(F)F)cc1 + CO → COC(=O)C=Cc1ccc(C(F)(F)F)cc1 + O: esterification with methanol | -5.1
O=C(O)C=Cc1ccc(C(F)(F)F)cc1 → C=Cc1ccc(C(F)(F)F)cc1 + O=C=O: loss of carbon dioxide | -4.1
O=C(O)C=Cc1ccc(C(F)(F)F)cc1 + O → O=C(O)CC(O)c1ccc(C(F)(F)F)cc1: addition of water to the C=C bond | -8.7
O=C(O)C=Cc1ccc(C(F)(F)F)cc1 + C → C=CC(=O)O + Cc1ccc(C(F)(F)F)cc1: exchange of groups with methane | 7.1
O=C(O)C=Cc1ccc(C(F)(F)F)cc1 + C=CC=C → O=C(O)C1CC=CCC1c1ccc(C(F)(F)F)cc1: Diels-Alder reaction with 1,3-butadiene | -36.4
O=C(O)C=Cc1ccc(C(F)(F)F)cc1 + O[N+](=O)[O-] → O=C(O)C=Cc1ccc(C(F)(F)F)c([N+](=O)[O-])c1 + O: nitration of the aromatic ring with nitric acid | -21.3
O=C(O)C=Cc1ccc(C(F)(F)F)cc1 + ClCl → O=C(O)C=Cc1ccc(C(F)(F)F)c(Cl)c1 + Cl: chlorination of the aromatic ring | -25.8
O=C(O)C=Cc1ccc(C(F)(F)F)cc1 + O[N+](=O)[O-] → O=C(O)C=Cc1ccc(C(F)(F)F)cc1[N+](=O)[O-] + O: nitration of the aromatic ring with nitric acid | -22.9
O=C(O)C=Cc1ccc(Cl)cc1 + C → CC=Cc1ccc(Cl)cc1 + O=CO: exchange of groups with methane | 10.2
O=C(O)C=Cc1ccc(Cl)cc1 + Cl → O=C(O)C(Cl)Cc1ccc(Cl)cc1: addition of hydrogen chloride to the C=C bond | -7.5
O=C(O)C=Cc1ccc(Cl)cc1 + O → O=C(O)CC(O)c1ccc(Cl)cc1: addition of water to the C=C bond | -8.1
O=C(O)C=Cc1ccc(Cl)cc1 + [H][H] → O=C(O)CCc1ccc(Cl)cc1: hydrogenation of the C=C bond | -25.6
O=C(O)C=Cc1ccc(Cl)cc1 + Cl → O=C(O)CC(Cl)c1ccc(Cl)cc1: addition of hydrogen chloride to the C=C bond | -10.0
O=C(O)C=Cc1ccc(Cl)cc1 + C → C=CC(=O)O + Cc1ccc(Cl)cc1: exchange of groups with methane | 7.9
O=C(O)C=Cc1ccc(Cl)cc1 + CO → COC(=O)C=Cc1ccc(Cl)cc1 + O: esterification with methanol | -5.1
O=C(O)C=Cc1ccc(Cl)cc1 → C=Cc1ccc(Cl)cc1 + O=C=O: loss of carbon dioxide | -3.6
O=C(O)CC=CBr + [H][H] → O=C(O)CCCBr: hydrogenation of the C=C bond | -31.8
O=C(O)CC=CBr + BrBr → O=C(O)CC(Br)C(Br)Br: addition of bromine to the C=C bond | -24.7
O=C(O)CC=CBr + C → CC(=O)O + CC=CBr: exchange of groups with methane | 1.3
O=C(O)CC=CBr + C=CC=C → O=C(O)CC1CC=CCC1Br: Diels-Alder reaction with 1,3-butadiene | -44.0
O=C(O)CC=CBr → CC=CBr + O=C=O: loss of carbon dioxide | -7.8
O=C(O)CC=CBr + CO → COC(=O)CC=CBr + O: esterification with methanol | -5.0
O=C(O)CC=CBr + Br → O=C(O)CCC(Br)Br: addition of hydrogen bromide to the C=C bond | -15.7
O=C(O)CC=CBr + ClCl → O=C(O)C(Cl)C=CBr + Cl: chlorination of a saturated carbon | -23.7
O=C(O)CC=CCC(=O)O + [H][H] → O=C(O)CCCCC(=O)O: hydrogenation of the C=C bond | -29.1
O=C(O)CC=CCC(=O)O + CO → COC(=O)CC=CCC(=O)O + O: esterification with methanol | -4.9
O=C(O)CC=CCC(=O)O + BrBr → O=C(O)CC(Br)C(Br)CC(=O)O: addition of bromine to the C=C bond | -27.7
O=C(O)CC=CCC(=O)O → CC=CCC(=O)O + O=C=O: loss of carbon dioxide | -7.7
O=C(O)CC=CCC(=O)O + C → CC(=O)O + CC=CCC(=O)O: exchange of groups with methane | 1.4
O=C(O)CC=CCC(=O)O + C → C=CCC(=O)O + CCC(=O)O: exchange of groups with methane | 3.9
O=C(O)CC=CCC(=O)O + Br → O=C(O)CCC(Br)CC(=O)O: addition of hydrogen bromide to the C=C bond | -18.3